One bond to hydrogen stretched or pressed: calculated positions (Å) and forces (meV/Å, ±9); atoms in the order of the SMILES, hydrogens last

molecule,bond,relaxed length (Å),length (Å),"force on H, away from its neighbour (meV/Å)",energy above the relaxed shape (meV)
O=C[C@H]1CC[C@@H](Oc2ccccc2)CC1,C15–H30,1.092,1.310,-3875,518
COc1ccc(CC(=O)C(=O)CC(F)F)cc1,C7–H24,1.088,1.306,-4001,534
C#C[C@@H]1C[C@@H]1/C=C/C=O,C6–H15,1.086,1.412,-4653,1024
O=C(O)c1cccc(/C=C/CO)c1,C7–H17,1.081,0.951,6695,382

O=C[C@H]1CC[C@@H](Oc2ccccc2)CC1:

31
positions, forces
O -0.340 -4.092 1.562 -20 20 11
C -1.263 -3.348 1.787 21 -10 -22
C -1.170 -1.846 1.816 35 -51 -211
C 0.230 -1.336 1.518 27 5 20
C 0.273 0.188 1.552 4 15 -15
C -0.748 0.800 0.598 31 -12 -17
O -0.467 0.439 -0.755 15 16 -13
C 0.595 1.011 -1.388 -12 19 34
C 0.908 0.467 -2.635 11 -4 -19
C 1.951 0.990 -3.380 5 7 -8
C 2.699 2.061 -2.895 -22 -7 8
C 2.385 2.598 -1.655 1 -14 -5
C 1.338 2.080 -0.893 20 10 -10
C -2.146 0.272 0.880 55 -100 -230
C -2.193 -1.251 0.843 714 -1010 -2984
H -2.274 -3.755 1.981 -11 -7 -1
H -1.466 -1.545 2.832 -31 28 -18
H 0.533 -1.692 0.532 -17 -7 -4
H 0.942 -1.752 2.230 -5 2 8
H 1.274 0.540 1.304 -6 -6 -1
H 0.047 0.549 2.559 1 -3 9
H -0.753 1.889 0.686 -5 15 8
H 0.317 -0.362 -2.997 -4 -7 -3
H 2.183 0.560 -4.345 -3 5 14
H 3.514 2.468 -3.477 7 4 0
H 2.957 3.427 -1.265 -3 2 4
H 1.121 2.515 0.070 -5 2 1
H -2.448 0.627 1.868 -7 -42 26
H -2.837 0.694 0.151 -7 1 7
H -1.919 -1.663 -0.370 -821 1196 3593
H -3.198 -1.599 1.088 35 -65 -182

COc1ccc(CC(=O)C(=O)CC(F)F)cc1:

29
positions, forces
C 1.320 4.397 -0.578 -8 -16 0
O 2.147 3.299 -0.241 11 2 1
C 1.539 2.216 0.306 5 -5 1
C 0.175 2.127 0.568 10 -24 9
C -0.340 0.962 1.135 10 60 -36
C 0.483 -0.110 1.452 -236 8 90
C -0.078 -1.390 2.029 -3011 638 1408
C -0.222 -2.381 0.906 -225 33 72
O 0.524 -3.313 0.707 20 38 44
C -1.394 -2.159 -0.063 6 15 -2
O -2.344 -1.491 0.272 -36 -4 -42
C -1.303 -2.879 -1.383 23 -14 -6
C -2.315 -2.365 -2.369 -13 -5 -5
F -1.975 -1.108 -2.757 3 3 1
F -2.296 -3.144 -3.483 -3 -2 7
C 1.850 -0.008 1.175 22 -23 17
C 2.377 1.141 0.613 -22 -1 -2
H 0.567 4.110 -1.314 -8 -1 -6
H 1.977 5.145 -1.007 12 16 -3
H 0.828 4.806 0.305 1 4 5
H -0.493 2.942 0.339 -8 8 -6
H -1.402 0.893 1.324 8 -11 13
H 0.594 -1.818 2.769 -135 16 87
H -1.248 -1.165 2.564 3570 -737 -1650
H -1.469 -3.943 -1.206 3 4 -6
H -0.300 -2.785 -1.799 -17 6 7
H -3.332 -2.335 -1.987 6 1 -2
H 2.505 -0.838 1.404 10 -2 2
H 3.432 1.230 0.402 3 -4 0

C#C[C@@H]1C[C@@H]1/C=C/C=O:

17
positions, forces
C 0.909 -0.992 2.744 33 88 -59
C 1.065 -0.098 1.949 6 -84 93
C 1.236 0.967 0.998 -21 11 19
C 0.099 1.914 0.737 -1 -5 8
C 0.486 0.923 -0.332 -181 -101 344
C -0.401 -0.204 -0.621 -1842 -1612 2935
C -0.614 -0.712 -1.843 -203 -160 393
C -1.527 -1.843 -2.017 -64 -75 -17
O -1.782 -2.358 -3.083 12 4 -43
H 0.781 -1.777 3.447 1 -4 6
H 2.232 1.379 0.946 14 0 -6
H -0.820 1.724 1.270 15 -7 -26
H 0.337 2.951 0.567 8 7 -5
H 1.034 1.316 -1.176 -18 -51 -42
H -1.065 -0.788 0.480 2182 1916 -3636
H -0.132 -0.318 -2.729 25 36 38
H -1.989 -2.216 -1.084 30 38 -1

O=C(O)c1cccc(/C=C/CO)c1:

23
positions, forces
O 1.707 -3.195 -1.854 50 -44 42
C 0.976 -2.464 -2.472 -59 50 -29
O 0.736 -2.630 -3.789 4 -12 -24
C 0.252 -1.305 -1.895 27 -22 21
C -0.585 -0.504 -2.664 -50 61 -20
C -1.239 0.569 -2.062 107 -144 -10
C -1.055 0.836 -0.714 3138 -4956 -2684
C -0.209 0.040 0.069 67 -93 -80
C 0.031 0.293 1.495 -6 -1 -20
C -0.375 1.358 2.196 -25 19 -21
C -0.073 1.538 3.647 -11 18 -9
O 0.656 2.736 3.890 8 5 8
C 0.435 -1.035 -0.540 -4 14 32
H 1.251 -3.402 -4.054 -4 5 3
H -0.726 -0.718 -3.712 6 -9 -6
H -1.897 1.194 -2.648 -16 16 -3
H -1.519 1.566 -0.319 -3250 5141 2799
H 0.604 -0.471 2.010 3 -7 3
H -0.927 2.163 1.723 7 -16 1
H 0.464 0.665 4.028 -1 -6 3
H -0.993 1.646 4.220 6 -8 2
H 1.457 2.699 3.363 -3 -3 -1
H 1.092 -1.677 0.031 6 -11 -5